Geometry, computed (isolated molecules, Å, at the energy minimum)

N#Cc1ccc(/C=C\OCC(N)=O)cc1, C11H10N2O2

Rotational constants (GHz): 1.522, 0.240, 0.224

25
N#Cc1ccc(/C=C\OCC(N)=O)cc1 C11H10N2O2
C -3.29 0.98 -0.07
C 0.28 1.30 1.01
H 2.35 1.37 1.42
H 3.31 -1.86 0.77
O 4.84 -0.55 -1.07
C -0.96 0.67 0.56
C 3.65 -0.49 -0.82
H -1.99 2.56 0.55
H 1.72 -0.17 -1.45
C -2.08 1.49 0.36
H 3.79 -0.24 1.29
C -1.10 -0.70 0.33
O 1.79 -0.52 0.80
C -4.65 -0.94 -0.75
N 2.69 -0.18 -1.71
C 3.17 -0.80 0.59
H 0.21 2.35 1.29
H -4.14 1.62 -0.22
N -5.66 -1.39 -1.11
C -3.41 -0.39 -0.31
H 2.96 0.00 -2.66
H -0.26 -1.36 0.50
C -2.31 -1.23 -0.10
H -2.41 -2.29 -0.28
C 1.51 0.78 1.09

O=C(OCCO)OCc1cccs1, C8H10O4S

Rotational constants (GHz): 1.309, 0.384, 0.341

23
O=C(OCCO)OCc1cccs1 C8H10O4S
H -3.25 2.07 1.42
H 3.50 -2.00 0.46
H 3.49 -0.67 2.35
H -1.46 -0.75 -2.87
O 2.59 0.98 1.63
H 1.75 -0.87 2.09
O 1.15 0.64 -0.73
S -3.30 -0.88 -0.62
C 0.99 -0.55 -0.87
C 2.66 -0.43 1.67
O 1.76 -1.50 -0.38
H -0.51 0.69 -2.43
H -1.23 2.04 -0.28
C -1.00 -0.21 -2.06
H 3.52 -0.39 -0.31
O 0.01 -1.12 -1.56
C 2.95 -1.07 0.33
C -1.98 0.15 -1.00
H 2.02 1.21 0.89
C -1.99 1.27 -0.21
C -3.86 0.18 0.60
H -4.74 -0.07 1.17
C -3.07 1.28 0.71

C=C[C@H](CC(=O)O)OC(=O)CCC(=O)O, C9H12O6

Rotational constants (GHz): 0.720, 0.595, 0.549

27
C=C[C@H](CC(=O)O)OC(=O)CCC(=O)O C9H12O6
H -1.01 -1.30 2.04
H 0.79 1.70 1.55
O 2.27 -0.91 -0.38
H 1.13 -0.81 3.27
C 1.28 -1.60 -0.40
H -0.19 -2.85 0.51
H 2.09 1.36 -1.24
H -2.07 0.12 -2.15
C -1.75 -0.29 -0.12
O -2.45 -1.22 0.16
H 1.00 -1.39 -2.24
C -2.05 0.70 -1.23
C 0.30 1.35 -1.76
C 0.76 -0.20 2.45
H -0.99 2.43 -0.45
H 1.77 1.51 3.10
C -0.14 -0.92 1.51
O 0.64 -1.94 -1.53
H -3.06 1.07 -1.06
H -1.41 2.52 -2.16
O 1.29 1.87 -1.03
C 1.12 1.08 2.36
C -1.06 1.85 -1.36
H 1.26 -2.56 1.50
C 0.55 -2.11 0.81
O 0.49 0.56 -2.66
O -0.59 0.01 0.51

CC(C)/C=C/N(C)CN, C7H16N2

Rotational constants (GHz): 3.047, 0.709, 0.658

25
CC(C)/C=C/N(C)CN C7H16N2
C 0.54 0.40 0.18
C 1.88 1.89 1.67
H 1.08 2.61 1.71
H 2.46 1.95 2.59
H -3.42 -0.53 -1.67
H -1.75 0.34 -3.01
C 2.48 -0.54 1.44
C -0.78 0.16 0.16
C 1.34 0.47 1.45
H 3.05 -0.49 2.37
H 1.09 0.57 -0.74
C -2.70 -0.81 -0.91
C -0.98 0.32 -2.23
N -1.62 0.17 -0.95
H -3.18 -0.72 0.06
H -1.96 -2.35 -2.03
H -1.30 -0.02 1.09
H -0.27 -0.49 -2.46
H 2.10 -1.55 1.32
H 3.16 -0.33 0.61
N -2.35 -2.20 -1.11
H 2.54 2.16 0.84
H -1.65 -2.49 -0.44
H 0.67 0.23 2.29
H -0.44 1.26 -2.26

CC(C)/C=C\N(C)CN, C7H16N2

Rotational constants (GHz): 2.994, 0.788, 0.742

25
CC(C)/C=C\N(C)CN C7H16N2
H 2.41 0.23 2.48
N 1.56 0.66 -0.11
H 1.36 2.49 0.83
H 2.44 -1.18 1.67
H -3.43 -1.06 0.53
C -1.59 -0.31 -0.34
C 0.99 -0.46 -0.69
H -1.71 1.29 -1.81
C 0.74 1.62 0.59
H 3.34 1.40 0.64
H 1.74 -1.09 -1.16
H 3.46 -0.13 -0.22
H -2.68 -2.15 -0.63
H -2.48 -0.21 -2.31
H -0.07 1.95 -0.05
H -1.99 -1.99 0.98
H 0.31 1.23 1.52
N 2.90 -0.28 1.76
C -2.48 -1.44 0.17
H -3.27 0.83 -1.12
H -0.39 -1.76 -1.44
C 2.87 0.43 0.49
C -2.31 0.45 -1.46
H -1.42 0.38 0.49
C -0.28 -0.87 -0.83